## Computed electron affinities of radicals (isolated molecules, 298.15 K, machine-learned potential, ±2 kJ/mol)

| radical | anion | electron affinity (kJ/mol) |
| --- | --- | --- |
| Cc1nc(C[NH])n[nH]1 | Cc1nc(C[NH-])n[nH]1 | 70 |
| [NH]CCCCCCCl | [NH-]CCCCCCCl | 107 |
| C=C[C](C=O)OCC=CCC(C)=O | C=C[C-](C=O)OCC=CCC(C)=O | 205 |
| O=C(O)[CH]C1CCN=N1 | O=C(O)[CH-]C1CCN=N1 | 207 |
| C=CC(C=O)OCC=C[CH]C(C)=O | C=CC(C=O)OCC=C[CH-]C(C)=O | 213 |
| [CH2]C(=O)CC=CCOC(C=C)C=O | C=CC(C=O)OCC=CCC([CH2-])=O | 218 |
| [CH2]C(=O)c1coc(C(C)=O)n1 | [CH2-]C(=O)c1coc(C(C)=O)n1 | 227 |
| C#C[CH]S(=O)(=O)NCN(C)C | C#C[CH-]S(=O)(=O)NCN(C)C | 233 |
| [CH2]C(=O)c1nc(C(C)=O)co1 | [CH2-]C(=O)c1nc(C(C)=O)co1 | 239 |
| CC1=NC(CN)=N[N]1 | Cc1nc(CN)n[n-]1 | 309 |
| C#CCS(=O)(=O)[N]CN(C)C | C#CCS(=O)(=O)[N-]CN(C)C | 313 |
| COC(=O)c1cccc(C(=O)[N]CCl)c1 | COC(=O)c1cccc(C(=O)[N-]CCl)c1 | 351 |
| [O]C(=O)CC1CCN=N1 | O=C([O-])CC1CCN=N1 | 359 |
| [C]#CCS(=O)(=O)NCN(C)C | [C-]#CCS(=O)(=O)NCN(C)C | 369 |